**Bond dissociation enthalpies (computed, gas phase, 298.15 K, some bonds left out, ±0.5 kcal/mol)**

NCC(=O)NCC(=O)O:

bond  radicals formed                             bond dissociation enthalpy (kcal/mol)
C-C   [CH2]N + O=[C]NCC(=O)O                      83.2
C-H   NCC(=O)N[CH]C(=O)O + [H] (hydrogen atom)    83.7
C-N   [NH2] (amino radical) + [CH2]C(=O)NCC(=O)O  84.0
C-C   [CH2]NC(=O)CN + O=[C]O                      85.5
C-H   N[CH]C(=O)NCC(=O)O + [H] (hydrogen atom)    86.9
C-N   [NH]C(=O)CN + [CH2]C(=O)O                   93.4
C-N   NC[C]=O + [NH]CC(=O)O                       97.8
N-H   [NH]CC(=O)NCC(=O)O + [H] (hydrogen atom)    100.2
C-O   NCC(=O)NC[C]=O + [OH] (hydroxyl radical)    109.9
N-H   NCC(=O)[N]CC(=O)O + [H] (hydrogen atom)     110.5
O-H   NCC(=O)NCC([O])=O + [H] (hydrogen atom)     110.7

NC(=O)CCC(=O)[SiH3]:

bond  radicals formed                               bond dissociation enthalpy (kcal/mol)
C-Si  NC(=O)CC[C]=O + [SiH3]                        71.7
C-C   [CH2]CC(N)=O + O=[C][SiH3]                    77.0
C-C   [CH2]C(N)=O + [CH2]C(=O)[SiH3]                81.2
C-C   N[C]=O + [CH2]CC(=O)[SiH3]                    89.0
Si-H  NC(=O)CCC(=O)[SiH2] + [H] (hydrogen atom)     89.6
C-H   NC(=O)C[CH]C(=O)[SiH3] + [H] (hydrogen atom)  89.8
C-H   NC(=O)[CH]CC(=O)[SiH3] + [H] (hydrogen atom)  94.6
C-N   [NH2] (amino radical) + O=[C]CCC(=O)[SiH3]    100.4
N-H   [NH]C(=O)CCC(=O)[SiH3] + [H] (hydrogen atom)  112.4

O=C(Oc1ccccc1)c1cocn1:

bond  radicals formed                                bond dissociation enthalpy (kcal/mol)
C-O   O=[C]c1cocn1 + [O]c1ccccc1 (phenoxy radical)   76.5
C-O   [O]C(=O)c1cocn1 + [c]1ccccc1 (phenyl radical)  101.4
C-H   O=C(Oc1c[c]ccc1)c1cocn1 + [H] (hydrogen atom)  113.0
C-H   O=C(Oc1cc[c]cc1)c1cocn1 + [H] (hydrogen atom)  113.4
C-H   O=C(Oc1[c]cccc1)c1cocn1 + [H] (hydrogen atom)  114.2
C-H   O=C(Oc1ccccc1)c1co[c]n1 + [H] (hydrogen atom)  119.6
C-H   O=C(Oc1ccccc1)c1[c]ocn1 + [H] (hydrogen atom)  122.6